## Calculated vibrations (isolated molecules, harmonic)

### OCC[SiH2]c1ccccc1, C8H12OSi

Harmonic vibrations (cm^-1): 32, 72, 83, 116, 189, 213, 233, 315, 383, 401, 435, 464, 580, 628, 675, 709, 710, 725, 755, 768, 874, 886, 943, 947, 955, 980, 998, 1012, 1015, 1050, 1094, 1096, 1119, 1139, 1174, 1210, 1210, 1298, 1307, 1359, 1378, 1420, 1452, 1464, 1522, 1525, 1615, 1638, 2227, 2239, 3017, 3028, 3070, 3103, 3163, 3176, 3186, 3194, 3204, 3829
Zero-point energy: 112.4 kcal/mol
Entropy at 298.15 K (vibrations below 60 cm^-1 counted as 60): 427.0 J/(mol K)
Rotational constants (GHz): 2.180, 0.693, 0.580

### CC(C)c1cc(Oc2nnsn2)cc2ncccc12, C13H12N4OS

Harmonic vibrations (cm^-1): 19, 42, 52, 65, 103, 139, 171, 194, 221, 238, 281, 292, 297, 313, 332, 352, 422, 455, 478, 511, 535, 546, 570, 584, 605, 624, 672, 689, 714, 752, 782, 787, 829, 844, 863, 880, 891, 905, 921, 937, 971, 978, 989, 999, 1020, 1051, 1067, 1112, 1135, 1153, 1177, 1202, 1215, 1227, 1254, 1276, 1335, 1360, 1370, 1382, 1396, 1404, 1423, 1428, 1450, 1490, 1494, 1502, 1513, 1521, 1534, 1544, 1626, 1644, 1670, 3033, 3035, 3037, 3107, 3112, 3120, 3121, 3166, 3198, 3214, 3216, 3226
Zero-point energy: 147.8 kcal/mol
Entropy at 298.15 K (vibrations below 60 cm^-1 counted as 60): 532.5 J/(mol K)
Rotational constants (GHz): 0.617, 0.205, 0.169